**Calculated conformers of CN(C)CN(C)/C=C/CCO (gas phase, atoms numbered as in the SMILES, hydrogens last, ±0.004 eV)**

conformer,shape,relative energy (eV)
1,C1-N2-C4-N5 171°; N2-C4-N5-C6 -58°; C4-N5-C7-C8 -158°; C7-C8-C9-C10 103°; C8-C9-C10-O11 -62°,0.000
2,C1-N2-C4-N5 66°; N2-C4-N5-C6 -81°; C4-N5-C7-C8 -168°; C7-C8-C9-C10 -110°; C8-C9-C10-O11 60°,0.043
3,C1-N2-C4-N5 -62°; N2-C4-N5-C6 -81°; C4-N5-C7-C8 -167°; C7-C8-C9-C10 106°; C8-C9-C10-O11 -60°,0.047
4,C1-N2-C4-N5 169°; N2-C4-N5-C6 -68°; C4-N5-C7-C8 148°; C7-C8-C9-C10 -109°; C8-C9-C10-O11 -177°,0.085
5,C1-N2-C4-N5 66°; N2-C4-N5-C6 59°; C4-N5-C7-C8 157°; C7-C8-C9-C10 -109°; C8-C9-C10-O11 -176°,0.086